Enthalpies of isomers, calculated (isolated molecules, 298.15 K):

C10H15N3O4S2 (±0.8 kcal/mol):

isomer,ΔH relative to the lowest isomer listed (kcal/mol)
NS(=O)(=O)[C@@H]1C[C@@H]1S(=O)(=O)[C@@H]1Cc2[nH]ccc2CN1,0.0
CC(=O)[C@@]1(Oc2cnns2)CC[C@H](S(C)(=O)=O)CN1,3.3

C6H7F3O4 (±0.2 kcal/mol):

isomer,ΔH relative to the lowest isomer listed (kcal/mol)
O=C1OC[C@@H](OC(F)(F)F)[C@@H]1CO,0.0
O=C1OC[C@@H](OC(F)(F)F)[C@H]1CO,0.8

C13H16N4OS (±0.3 kcal/mol):

isomer,ΔH relative to the lowest isomer listed (kcal/mol)
C[C@@H](c1ncon1)C1(/C(=C/c2cncs2)CN)CC1,0.0
C[C@@H](c1ncon1)C1(/C(=C\c2cncs2)CN)CC1,1.1

C7H8O4 (±0.2 kcal/mol):

isomer,ΔH relative to the lowest isomer listed (kcal/mol)
C=C/C=C(\O)C(=O)OC(C)=O,0.0
C=C/C=C(/O)C(=O)OC(C)=O,3.7